# Reaction thermochemistry, calculated (isolated molecules, 298.15 K, ±0.4 kcal/mol)

reaction,heat of reaction (kcal/mol),Gibbs energy of reaction (kcal/mol)
c1coc(PCC2CC2)c1 + [H][H] (hydrogen) ⇌ CC(C)CPc1ccco1,-37.2,-29.3
c1coc(PCC2CC2)c1 + [H][H] (hydrogen) ⇌ CCCCPc1ccco1,-35.2,-27.5
[C-]#[N+]CC + ClCl (chlorine) ⇌ [C-]#[N+]CCCl + Cl (hydrogen chloride),-26.2,-25.9
[C-]#[N+]CC ⇌ CCC#N,-22.6,-22.4
[C-]#[N+]CC#CC ⇌ CC#CCC#N,-23.6,-23.4
[C-]#[N+]CC#CC + [H][H] (hydrogen) ⇌ [C-]#[N+]CC=CC,-42.7,-32.8